Calculated positions (Å) and forces (eV/Å, ±0.009), distorted molecules. Atoms in the order of the SMILES, hydrogens last

O=[N+]([O-])[C@H]1O[C@H]1C1CCC1

Energy above the relaxed shape: 8.500 eV

atom x y z Fx Fy Fz
O1 1.062 -0.170 3.039 0.397 2.199 -3.584
N2 1.438 0.681 2.143 2.899 1.609 4.813
O3 1.866 1.882 2.480 -2.327 -3.053 -0.772
C4 2.075 0.395 0.835 2.066 1.403 -2.391
O5 2.142 -0.845 0.322 -0.079 -1.892 1.583
C6 1.188 0.052 -0.328 -2.623 -1.907 9.532
C7 -0.263 -0.262 0.000 1.520 -1.360 -4.328
C8 -0.937 -1.393 -0.962 4.843 26.426 -6.583
C9 -2.195 -0.362 -1.177 7.961 0.644 5.401
C10 -1.005 0.942 -0.483 -6.318 -5.652 9.741
H11 3.100 0.985 0.715 -2.711 -0.952 0.642
H12 1.575 0.024 -1.171 2.329 1.344 -8.320
H13 -0.463 -0.686 0.931 0.050 0.508 2.067
H14 -0.528 -1.193 -1.931 0.924 -1.076 -0.541
H15 -1.172 -2.134 -0.771 -6.104 -22.228 6.137
H16 -2.855 -0.343 -0.454 -2.994 -0.612 4.326
H17 -2.761 -0.314 -1.934 -3.030 0.702 -6.755
H18 -0.855 1.396 -1.251 3.160 5.238 -8.662
H19 -1.301 1.637 0.437 0.036 -1.343 -2.308

O=C(O)c1cccnc1-c1ccc(F)cc1

Energy above the relaxed shape: 1.636 eV

atom x y z Fx Fy Fz
O1 2.461 1.782 -1.552 0.248 -0.685 0.330
C2 1.886 1.272 -0.614 -1.043 3.564 -0.282
O3 1.310 2.075 0.346 0.837 1.098 -0.825
C4 1.642 -0.113 -0.429 -0.447 -5.068 1.384
C5 2.736 -0.999 -0.632 1.075 4.367 -1.638
C6 2.711 -2.265 -0.340 -1.272 -5.369 1.926
C7 1.504 -2.768 0.266 2.105 -1.283 -1.262
N8 0.394 -2.134 0.368 -0.902 2.636 0.176
C9 0.486 -0.823 0.059 -1.600 4.127 -0.310
C10 -0.826 0.056 0.207 3.461 -2.182 -2.198
C11 -1.638 -0.235 1.213 -2.291 -1.245 4.204
C12 -2.891 0.412 1.377 1.115 -1.961 2.397
C13 -3.237 1.276 0.435 -2.221 1.889 -1.846
F14 -4.409 1.956 0.464 -0.224 -0.222 0.714
C15 -2.544 1.495 -0.703 4.931 -0.160 -2.352
C16 -1.205 0.900 -0.815 -3.912 0.610 1.888
H17 1.504 3.030 0.061 -0.325 -2.063 0.487
H18 3.637 -0.582 -1.059 0.078 0.202 -0.070
H19 3.497 -3.044 -0.492 -0.454 1.273 0.063
H20 1.404 -3.785 0.556 0.501 -0.871 0.203
H21 -1.323 -0.987 2.005 -0.441 1.030 -1.223
H22 -3.539 0.241 2.251 0.474 0.024 -0.572
H23 -2.792 2.192 -1.506 -0.537 -0.279 0.579
H24 -0.564 1.016 -1.616 0.843 0.564 -1.773

CC(C)[C@H](O)/C=C/C(=O)[Si](C)(C)C

Energy above the relaxed shape: 8.786 eV

atom x y z Fx Fy Fz
C1 0.807 -1.887 2.274 -0.037 1.220 -1.595
C2 0.266 -2.679 1.013 3.855 0.524 0.135
C3 -0.098 -4.122 1.266 6.029 1.101 4.257
C4 -0.911 -1.943 0.562 1.758 -1.487 -4.963
O5 -1.223 -2.668 -0.662 -0.634 -1.487 -1.315
C6 -0.666 -0.680 -0.022 -4.593 7.627 4.081
C7 -1.442 0.557 0.450 -1.403 -15.928 3.715
C8 -1.198 1.714 0.139 0.940 15.854 -2.336
O9 -1.924 2.811 0.622 2.350 -4.396 -1.367
Si10 0.253 2.329 -0.970 -12.222 5.877 -4.753
C11 1.655 1.955 -0.394 14.840 -4.626 2.653
C12 0.001 4.421 -1.027 0.262 -2.814 -3.445
C13 -0.204 1.771 -2.742 2.282 -2.872 1.101
H14 1.173 -0.863 1.964 -0.957 -0.765 0.000
H15 0.071 -1.756 3.042 -0.638 0.077 0.288
H16 1.686 -2.199 2.764 0.956 -1.462 0.310
H17 1.172 -2.662 0.226 -2.264 0.199 1.354
H18 -0.661 -4.163 2.195 -0.561 -0.646 -0.392
H19 -0.230 -4.771 0.474 -0.798 -0.980 -1.357
H20 1.180 -4.383 1.739 -3.723 -0.212 -1.188
H21 -1.658 -2.169 1.194 -2.819 0.592 2.567
H22 -1.991 -2.372 -1.177 0.284 0.323 0.814
H23 0.016 -0.331 -0.693 2.263 -0.659 -1.943
H24 -2.156 0.326 1.277 0.196 0.273 -0.818
H25 2.647 2.423 -0.970 -2.679 -0.754 1.014
H26 2.042 0.829 -0.449 -1.283 1.748 -0.398
H27 2.028 2.066 0.627 -0.914 0.730 0.219
H28 -1.008 4.706 -1.599 2.013 -0.577 2.131
H29 0.803 4.623 -1.872 -1.039 0.187 2.077
H30 0.244 4.682 0.004 -0.355 0.894 -0.505
H31 -1.074 1.919 -3.293 -2.023 0.931 -0.045
H32 0.559 2.037 -3.445 0.857 0.332 -0.336
H33 -0.140 0.624 -2.742 0.058 1.179 0.040

N#C/C=C(\CCl)C1CC1

Energy above the relaxed shape: 1.241 eV

atom x y z Fx Fy Fz
N1 -0.785 1.838 3.380 0.051 -0.089 -0.118
C2 -0.334 1.165 2.551 -0.032 0.320 0.586
C3 0.240 0.342 1.533 6.250 2.865 10.669
C4 -0.331 0.069 0.535 -8.197 -4.116 -14.611
C5 -1.797 0.524 0.138 1.162 -0.056 1.267
Cl6 -2.938 -0.857 0.066 0.318 0.111 0.057
C7 0.206 -0.777 -0.677 0.400 0.949 1.660
C8 0.981 -0.063 -1.762 -0.125 0.104 0.250
C9 1.687 -0.967 -0.793 0.030 -0.229 -0.204
H10 1.237 -0.026 1.723 0.161 0.032 0.187
H11 -2.154 1.188 0.918 -0.276 0.079 -0.074
H12 -1.853 1.015 -0.830 0.328 -0.107 0.060
H13 -0.415 -1.593 -1.018 -0.145 0.110 0.282
H14 0.845 -0.398 -2.779 -0.029 -0.002 0.022
H15 1.129 0.999 -1.640 0.031 0.024 -0.035
H16 2.326 -0.499 -0.060 -0.005 0.002 0.027
H17 2.034 -1.924 -1.148 0.078 0.003 -0.026

N#CCC[C@](N)(C#N)CO

Energy above the relaxed shape: 1.517 eV

atom x y z Fx Fy Fz
N1 1.151 -0.522 -3.111 1.100 -0.875 -0.771
C2 0.263 -0.064 -2.555 -0.636 1.197 0.410
C3 -0.745 0.656 -1.783 -0.293 -3.464 0.015
C4 -0.314 0.903 -0.388 -1.779 0.792 1.647
C5 0.018 -0.326 0.510 -3.150 0.884 -2.631
N6 1.254 -0.873 0.152 0.438 -1.914 7.743
C7 -1.170 -1.305 0.440 8.975 7.962 0.589
N8 -1.957 -2.042 0.338 -8.054 -7.407 -0.938
C9 -0.009 0.169 1.866 3.150 -0.673 5.031
O10 1.077 1.088 2.176 -0.763 -0.093 -0.865
H11 -1.609 -0.032 -1.779 0.025 0.393 0.059
H12 -1.035 1.503 -2.288 -0.498 2.054 -1.079
H13 -1.161 1.482 0.107 0.820 -0.916 -0.469
H14 0.477 1.606 -0.340 1.144 0.351 0.014
H15 1.369 -1.796 0.698 0.129 1.945 -1.405
H16 1.392 -1.010 -0.737 0.823 -1.010 -6.016
H17 0.241 -0.706 2.568 -0.846 0.690 -0.883
H18 -0.891 0.635 2.261 -0.584 0.064 -0.492
H19 1.845 0.729 1.716 -0.001 0.020 0.039

O=C(C[SiH3])SCCO

Energy above the relaxed shape: 0.282 eV

atom x y z Fx Fy Fz
O1 1.276 -1.024 -0.141 -1.470 0.331 -0.341
C2 0.133 -0.863 -0.582 1.333 -1.086 0.023
C3 -0.915 -1.944 -0.529 -0.560 0.722 0.314
Si4 -1.826 -1.845 1.151 0.341 -0.079 -0.552
S5 -0.401 0.590 -1.402 -0.057 0.424 0.137
C6 1.061 1.622 -1.137 -1.513 1.592 0.216
C7 1.094 2.348 0.216 0.355 -0.766 -0.510
O8 1.014 1.429 1.281 -2.625 4.046 1.274
H9 -1.660 -1.856 -1.337 0.303 0.109 0.274
H10 -0.460 -2.917 -0.576 0.389 -0.332 -0.067
H11 -0.841 -1.958 2.223 0.121 -0.010 0.177
H12 -2.542 -0.578 1.239 -0.169 0.204 0.044
H13 -2.746 -2.979 1.185 -0.227 -0.165 0.075
H14 1.865 0.972 -1.236 1.596 -1.037 -0.196
H15 1.076 2.369 -1.938 -0.007 -0.241 0.027
H16 2.023 2.924 0.258 0.070 -0.026 0.000
H17 0.280 3.055 0.287 -0.314 -0.026 0.191
H18 1.492 0.702 1.083 2.432 -3.663 -1.084